Computed reaction enthalpies from bond strengths (gas phase, 298.15 K, bond dissociation enthalpies in kcal/mol, ±0.5 kcal/mol)

COCCC(OC)OC + hydrogen peroxide, OO -> water, O + COC(O)CC(OC)OC
Broken: H-C in COCCC(OC)OC 95.3, O-O in hydrogen peroxide, OO 50.1
Formed: H-O in water, O 118.6, C-O in COC(O)CC(OC)OC 101.3
ΔH = 145.4 - 219.9 = -74.5 kcal/mol